**Conformers (calculated, gas phase, atoms numbered as in the SMILES, hydrogens last, ±0.4 kJ/mol)**

**C#C[C@H]1CCC[C@@H](CN)N1**

| conformer | shape | relative energy (kJ/mol) |
| --- | --- | --- |
| 1 | C6-C7-C8-N9 -178°; C7-C8-N9-H22 -166°; C2 on C3 equatorial; C8 on C7 equatorial | 0.00 |
| 2 | C6-C7-C8-N9 175°; C7-C8-N9-H22 -90°; C2 on C3 equatorial; C8 on C7 equatorial | 3.75 |
| 3 | C6-C7-C8-N9 179°; C7-C8-N9-H22 51°; C2 on C3 equatorial; C8 on C7 equatorial | 5.54 |
| 4 | C6-C7-C8-N9 -66°; C7-C8-N9-H22 -72°; C2 on C3 equatorial; C8 on C7 equatorial | 7.59 |
| 5 | C6-C7-C8-N9 -64°; C7-C8-N9-H22 63°; C2 on C3 equatorial; C8 on C7 equatorial | 7.67 |

**CC(=O)NC/C(Cc1ccccc1)=N\O**

| conformer | shape | relative energy (kJ/mol) |
| --- | --- | --- |
| 1 | C1-C2-N4-C5 173°; C2-N4-C5-C6 -81°; N4-C5-C6-C7 105°; C5-C6-C7-C8 58°; C6-C7-C8-C9 -105° | 0.00 |
| 2 | C1-C2-N4-C5 -177°; C2-N4-C5-C6 84°; N4-C5-C6-C7 -102°; C5-C6-C7-C8 -57°; C6-C7-C8-C9 99° | 0.10 |
| 3 | C1-C2-N4-C5 179°; C2-N4-C5-C6 -83°; N4-C5-C6-C7 16°; C5-C6-C7-C8 -67°; C6-C7-C8-C9 138° | 1.94 |
| 4 | C1-C2-N4-C5 170°; C2-N4-C5-C6 -116°; N4-C5-C6-C7 95°; C5-C6-C7-C8 -72°; C6-C7-C8-C9 -75° | 3.75 |

**CC(=O)Oc1cccc(C(=O)CS(C)(=O)=O)c1**

| conformer | shape | relative energy (kJ/mol) |
| --- | --- | --- |
| 1 | C1-C2-O4-C5 179°; C2-O4-C5-C6 129°; C8-C9-C10-O11 15°; C9-C10-C12-S13 -96°; C10-C12-S13-C14 -61° | 0.00 |
| 2 | C1-C2-O4-C5 -180°; C2-O4-C5-C6 -61°; C8-C9-C10-O11 -166°; C9-C10-C12-S13 -96°; C10-C12-S13-C14 -63° | 1.72 |
| 3 | C1-C2-O4-C5 -178°; C2-O4-C5-C6 -57°; C8-C9-C10-O11 17°; C9-C10-C12-S13 -97°; C10-C12-S13-C14 -63° | 2.31 |
| 4 | C1-C2-O4-C5 -178°; C2-O4-C5-C6 -58°; C8-C9-C10-O11 16°; C9-C10-C12-S13 -96°; C10-C12-S13-C14 -59° | 2.38 |
| 5 | C1-C2-O4-C5 -179°; C2-O4-C5-C6 -58°; C8-C9-C10-O11 165°; C9-C10-C12-S13 96°; C10-C12-S13-C14 64° | 2.50 |

**CS(=O)(=O)c1sccc1/N=C\[C@]12CC[C@H]1CN2**

| conformer | shape | relative energy (kJ/mol) |
| --- | --- | --- |
| 1 | C1-S2-C5-S6 -113°; C8-C9-N10-C11 -93°; N10-C11-C12-C13 108° | 0.00 |
| 2 | C1-S2-C5-S6 -109°; C8-C9-N10-C11 -94°; N10-C11-C12-C13 114° | 0.00 |
| 3 | C1-S2-C5-S6 -111°; C8-C9-N10-C11 -86°; N10-C11-C12-C13 160°; hydrogen bond N17-H···O4 2.06 Å | 0.96 |
| 4 | C1-S2-C5-S6 -115°; C8-C9-N10-C11 -90°; N10-C11-C12-C13 72° | 1.07 |
| 5 | C1-S2-C5-S6 -118°; C8-C9-N10-C11 -78°; N10-C11-C12-C13 -27° | 5.74 |